# Bond dissociation enthalpies of C=Cc1ccncn1, calculated (gas phase, 298.15 K, machine-learned potential, ±0.5 kcal/mol)

bond,radicals formed,bond dissociation enthalpy (kcal/mol)
C-C,vinyl radical ([CH]=C) + [c]1ccncn1,112.4
C-H,[CH]=Cc1ccncn1 + hydrogen atom ([H]),111.6
C-H,C=[C]c1ccncn1 + hydrogen atom ([H]),106.9
C-H,C=Cc1[c]cncn1 + hydrogen atom ([H]),113.9
C-H,C=Cc1c[c]ncn1 + hydrogen atom ([H]),106.8
C-H,C=Cc1ccn[c]n1 + hydrogen atom ([H]),108.5